## Spring of single atoms of Br and K, K12Br12, computed

Start (Å):
K (3.62, 2.74, 0.66); Br (1.12, 4.45, 1.23); K (-1.64, 4.40, 1.77); Br (-3.96, 2.49, 2.49); K (-4.56, -0.44, 3.22); Br (-3.52, -3.21, 3.70); K (-0.87, -4.67, 4.40); Br (1.99, -4.24, 4.94); Br (4.14, -2.13, 5.57); Br (4.51, 0.89, 6.40); Br (3.23, 3.41, 6.87); Br (0.30, 4.52, 7.52); K (-2.47, 3.99, 8.13); K (-4.43, 1.80, 8.74); K (-4.46, -1.16, 9.35); K (-2.78, -3.62, 10.05); Br (-0.06, -4.76, 10.71); Br (2.70, -3.81, 11.30); Br (4.44, -1.33, 11.93); K (4.43, 1.66, 12.51); K (2.54, 3.83, 13.16); K (-0.27, 4.59, 13.86); K (-3.07, 3.46, 14.49); Br (-4.63, 0.84, 15.10)

Relaxed: K12Br12
Energy released: 3206 kJ/mol, ±2%

Relaxed positions (Å):
K 5.30 0.96 5.89
Br 3.36 3.35 5.33
K 1.20 5.60 5.27
Br -3.37 2.30 9.39
K -1.25 -0.13 9.71
Br -3.68 -2.19 10.33
K 0.65 -3.14 6.96
Br -1.44 -0.77 6.51
Br 1.14 1.91 9.18
Br 5.60 1.57 8.88
Br 1.43 6.27 8.26
Br -1.23 3.67 5.61
K 0.94 1.29 5.98
K -3.56 1.60 6.25
K -3.83 -2.81 7.12
K -1.51 -4.44 10.44
Br -1.73 -5.15 7.46
Br 0.92 -2.51 10.10
Br 3.04 -1.16 6.28
K 3.26 -0.46 9.41
K 3.54 3.94 8.54
K -0.95 4.28 8.76
K -5.62 0.17 9.73
Br -5.89 -0.45 6.74

* * *

## Tree of single atoms of C, Cl and Mg, C4Cl4Mg4

Start (Å):
C -0.07 0.03 -0.03
Cl -0.10 2.23 -0.06
Mg -0.03 4.55 0.00
C -0.09 6.79 -0.01
Cl 0.01 9.14 0.08
Mg -0.02 11.54 0.08
C -4.89 4.87 0.02
Cl -2.41 4.04 0.07
Mg 2.49 4.09 0.09
C 4.80 4.99 -0.05
Cl -3.20 8.98 0.08
Mg 3.34 9.04 -0.04

Relaxed: C4Cl4Mg3 and Mg
Energy released: 516 kcal/mol, ±2%